Bond strengths of C=CCOCC=Cc1ccc(Cl)cc1 (calculated, isolated molecules, 298.15 K, from a machine-learned potential, ±0.6 kcal/mol)

bond	radicals formed	bond dissociation enthalpy (kcal/mol)
C-C	[CH]=CCOCC=C + Clc1cc[c]cc1	117.5
C-H	C=CCOCC=Cc1c[c]c(Cl)cc1 + hydrogen atom, [H]	114.2
C-H	C=CCOCC=Cc1[c]cc(Cl)cc1 + hydrogen atom, [H]	112.0
C-H	[CH]=CCOCC=Cc1ccc(Cl)cc1 + hydrogen atom, [H]	111.5
C-H	C=CCOC[C]=Cc1ccc(Cl)cc1 + hydrogen atom, [H]	109.3
C-H	C=[C]COCC=Cc1ccc(Cl)cc1 + hydrogen atom, [H]	109.0
C-H	C=CCOCC=[C]c1ccc(Cl)cc1 + hydrogen atom, [H]	103.1
C-Cl	C=CCOCC=Cc1cc[c]cc1 + chlorine atom, [Cl]	97.6
C-C	[CH2]OCC=C + [CH]=Cc1ccc(Cl)cc1	97.5
C-C	vinyl radical, [CH]=C + [CH2]OCC=Cc1ccc(Cl)cc1	96.8
C-H	C=C[CH]OCC=Cc1ccc(Cl)cc1 + hydrogen atom, [H]	80.3
C-H	C=CCO[CH]C=Cc1ccc(Cl)cc1 + hydrogen atom, [H]	75.8
C-O	allyl radical, [CH2]C=C + [O]CC=Cc1ccc(Cl)cc1	70.9
C-O	C=CC[O] + [CH2]C=Cc1ccc(Cl)cc1	66.2